**Isomers, computed (gas phase, 298.15 K)**

C19H29NO (±0.013 eV):

isomer,relative enthalpy (eV)
CC(C)(C)[C@]1([C@H](O)C2CCCCC2)CCc2ncccc21,0.000
CC(C)(C)[C@]1([C@@H](O)C2CCCCC2)CCc2ncccc21,0.027

C11H15OP (±0.01 eV):

isomer,relative enthalpy (eV)
CP(C)/C=C(\O)Cc1ccccc1,0.000
CP(C)/C=C(/O)Cc1ccccc1,0.114

C7H15NO2S (±0.009 eV):

isomer,relative enthalpy (eV)
CN(C)C/C=C/CS(C)(=O)=O,0.000
CN(C)C/C=C\CS(C)(=O)=O,0.018

C6H10N4O2 (±0.02 eV):

isomer,relative enthalpy (eV)
CCN(C(C)=O)c1nnc(N)o1,0.000
COCn1ncc(NC(C)=O)n1,0.603
CC(C)(CO)n1nnc(C=O)n1,1.186
CC(C)OCC(=O)c1nn[nH]n1,1.589
NC/C(=N/O)c1ncc(CN)o1,1.773
CC(=O)Nc1nonc1N(C)C,1.953
c1noc(OCN2CCCN2)n1,2.302
CNC(NC)c1nonc1C=O,2.916